A distorted molecule, calculated positions (Å), relaxed positions (Å), forces (eV/Å, ±0.009) and work on the way back, half of force times distance (eV). Atoms in the order of the SMILES, hydrogens last

C=C/C=C(/C(=O)OC)c1ccc(F)cc1

atom,x (Å),y (Å),z (Å),x0 (Å),y0 (Å),z0 (Å),Fx (eV/Å),Fy (eV/Å),Fz (eV/Å),work (eV)
C1,-0.716,3.304,1.676,-0.757,3.330,1.660,-4.401,7.045,-0.723,0.188
C2,-0.404,2.174,1.280,-0.344,2.101,1.318,5.082,-7.207,2.281,0.459
C3,-0.839,1.442,0.204,-0.831,1.431,0.128,-2.527,-0.298,-3.989,0.143
C4,-0.458,0.280,-0.338,-0.433,0.219,-0.314,2.598,-2.398,2.459,0.135
C5,-1.093,-0.341,-1.480,-1.096,-0.396,-1.497,-0.940,-4.339,-1.816,0.136
O6,-0.914,-1.533,-1.890,-0.849,-1.503,-1.911,0.330,3.450,1.482,0.047
O7,-2.053,0.370,-2.052,-2.013,0.405,-2.066,0.448,1.738,1.116,0.032
C8,-2.637,-0.180,-3.174,-2.661,-0.165,-3.206,-1.921,1.932,-2.318,0.075
C9,0.637,-0.595,0.355,0.651,-0.567,0.316,-0.478,1.507,-1.097,0.039
C10,1.868,0.021,0.541,1.915,-0.001,0.494,0.331,1.448,-1.167,0.019
C11,2.936,-0.632,1.085,2.945,-0.716,1.094,-0.494,-4.893,1.671,0.211
C12,2.714,-2.024,1.516,2.689,-2.008,1.511,-1.369,2.567,-1.516,0.041
F13,3.704,-2.728,2.056,3.676,-2.709,2.093,-0.087,-0.007,-0.007,0.001
C14,1.426,-2.612,1.285,1.454,-2.608,1.342,5.557,-4.889,3.702,0.174
C15,0.484,-1.943,0.736,0.439,-1.883,0.735,-6.441,3.733,-2.866,0.258
H16,-0.406,3.817,2.530,-0.403,3.813,2.558,0.690,0.364,1.151,0.016
H17,-1.486,3.863,1.043,-1.458,3.875,1.041,1.037,-0.478,0.944,0.011
H18,0.342,1.582,1.929,0.359,1.573,1.948,-0.977,0.938,-0.910,-0.021
H19,-1.648,1.842,-0.413,-1.605,1.944,-0.429,0.056,0.572,0.350,0.028
H20,-3.448,0.599,-3.557,-3.373,0.582,-3.538,2.027,-1.320,0.683,0.094
H21,-3.225,-1.023,-2.929,-3.170,-1.086,-2.931,-0.139,-1.252,0.155,0.035
H22,-1.869,-0.372,-3.940,-1.936,-0.380,-3.986,-0.592,-0.122,0.222,0.015
H23,2.115,1.024,0.116,2.097,1.008,0.146,-0.749,-0.780,0.474,0.020
H24,3.925,-0.295,1.180,3.927,-0.290,1.231,0.962,0.850,0.050,0.004
H25,1.263,-3.704,1.620,1.302,-3.623,1.677,0.404,1.891,-0.569,0.068
H26,-0.570,-2.319,0.571,-0.526,-2.342,0.584,1.591,-0.050,0.239,0.037

Sum of the work: 2.265 eV. Energy above the relaxed shape: 2.271 eV